**Geometry and vibrations, computed (isolated molecules, Å, at the energy minimum)**

C[C@H](CC=O)c1ccc(C#N)cc1, C11H11NO

24
C11H11NO
H 2.590 1.131 -0.298
N -4.397 0.754 -3.091
H 2.720 -1.241 1.413
C 1.753 -1.216 0.898
H 1.041 0.272 -1.733
C 2.168 1.251 0.700
H 1.263 -3.341 1.297
H -1.484 0.315 1.722
C -1.363 0.365 0.649
C 1.129 0.174 1.002
H 2.988 1.198 1.416
C 0.921 -2.312 1.506
C -2.481 0.480 -0.165
C -0.082 0.292 0.105
H 1.724 2.244 0.760
C -1.050 0.438 -2.112
O -0.046 -2.121 2.203
C -3.473 0.646 -2.401
H 0.784 0.301 2.029
H -3.471 0.537 0.264
C 0.058 0.326 -1.285
H -0.935 0.470 -3.185
H 1.966 -1.481 -0.142
C -2.325 0.519 -1.551

Vibrational wavenumbers, cm⁻¹: 33, 51, 88, 128, 133, 172, 201, 228, 248, 279, 330, 407, 408, 492, 502, 552, 569, 640, 658, 697, 747, 760, 821, 852, 855, 876, 970, 976, 989, 998, 1040, 1064, 1101, 1134, 1147, 1200, 1222, 1226, 1237, 1309, 1314, 1333, 1383, 1394, 1416, 1420, 1450, 1452, 1505, 1508, 1548, 1612, 1660, 1779, 2280, 2933, 3016, 3038, 3056, 3071, 3113, 3124, 3181, 3196, 3208, 3212
Zero-point energy: 120.9 kcal/mol
Entropy at 298.15 K (vibrations below 60 cm^-1 counted as 60): 459.6 J/(mol K)
Rotational constants (GHz): 1.621, 0.442, 0.393

C[S@](=O)CC(=O)/N=C/S(C)(=O)=O, C5H9NO4S2

21
C5H9NO4S2
C -0.282 0.980 -0.609
S 0.779 -0.552 -2.589
H 1.845 0.786 -0.949
C 0.267 0.337 3.584
S -0.094 -1.163 2.736
H 0.386 0.041 4.624
O 1.061 -2.007 2.764
O -1.340 1.442 -0.953
H -0.185 0.894 -4.217
O -1.364 -1.655 3.175
H -0.682 -1.445 0.381
O 0.198 -1.619 -1.738
C 0.926 0.917 -1.514
H -1.401 0.320 -3.028
H -0.567 1.023 3.471
C -0.545 0.045 -3.639
H -0.787 -0.782 -4.301
H 1.187 0.761 3.194
N -0.057 0.530 0.706
H 0.981 1.803 -2.143
C -0.324 -0.656 1.043

Vibrational wavenumbers, cm⁻¹: 25, 51, 61, 105, 118, 132, 168, 195, 206, 226, 270, 302, 317, 333, 357, 402, 449, 468, 526, 579, 661, 695, 705, 782, 849, 874, 914, 945, 962, 977, 978, 996, 1082, 1125, 1174, 1198, 1267, 1329, 1342, 1358, 1384, 1450, 1453, 1459, 1460, 1468, 1704, 1774, 3048, 3070, 3085, 3112, 3153, 3158, 3168, 3175, 3193
Zero-point energy: 94.1 kcal/mol
Entropy at 298.15 K (vibrations below 60 cm^-1 counted as 60): 493.8 J/(mol K)
Rotational constants (GHz): 1.553, 0.363, 0.335

CO[C@]1(Cl)CS[C@H]([Si](C)(C)C)N[C@]1(F)Sc1ncccc1NN, C13H22ClFN4OS2Si

45
C13H22ClFN4OS2Si
H -0.923 -2.347 -0.860
C 1.798 -0.978 -0.370
C 0.119 3.304 2.641
N -1.546 -1.567 -1.043
S 1.444 0.093 2.617
H -0.251 2.576 -1.296
H -0.635 4.088 2.716
C 0.157 -0.857 -2.617
N -2.928 -1.825 -0.894
H -2.048 0.767 0.394
C -2.076 -0.014 -2.849
C -0.269 0.659 -4.272
H 0.089 2.719 3.560
H 1.097 3.785 2.584
H -0.162 -3.890 2.190
H -3.108 0.017 -2.534
H -2.633 2.038 1.465
C 2.044 -1.928 0.830
C 1.182 0.935 1.015
C 2.613 -1.149 2.014
C -1.608 0.748 -3.908
H 2.833 -1.828 2.835
Si -0.193 2.241 1.142
H -0.073 -0.396 0.070
H -1.797 0.637 2.141
H 2.118 1.431 0.754
N 0.836 0.034 -0.071
H -2.275 1.404 -4.449
S 1.320 -1.954 -1.843
Cl 3.314 -3.147 0.366
O 0.842 -2.558 1.066
H 0.787 3.782 -0.532
H 0.124 1.235 -5.098
C -1.818 1.332 1.300
C -0.151 3.234 -0.431
H -3.139 -1.822 0.094
H 1.604 -4.016 2.330
H -3.161 -2.737 -1.269
C 0.763 -3.326 2.261
C -1.181 -0.844 -2.177
F 2.993 -0.344 -0.617
H -0.967 3.959 -0.456
N 0.598 -0.133 -3.640
H 3.542 -0.678 1.704
H 0.725 -2.680 3.137

Vibrational wavenumbers, cm⁻¹: 23, 36, 39, 47, 50, 88, 110, 117, 126, 141, 142, 153, 156, 160, 168, 171, 180, 182, 192, 208, 214, 226, 249, 254, 265, 297, 309, 314, 323, 326, 359, 373, 410, 413, 450, 476, 485, 497, 504, 559, 597, 604, 627, 645, 665, 682, 686, 706, 710, 748, 753, 759, 766, 770, 794, 813, 820, 835, 847, 867, 872, 879, 894, 942, 959, 968, 994, 996, 1072, 1072, 1082, 1119, 1124, 1133, 1157, 1168, 1170, 1180, 1187, 1240, 1252, 1272, 1275, 1287, 1290, 1294, 1297, 1300, 1316, 1343, 1412, 1455, 1458, 1460, 1464, 1466, 1470, 1476, 1477, 1485, 1505, 1519, 1522, 1538, 1615, 1621, 1687, 3020, 3026, 3028, 3036, 3066, 3086, 3104, 3107, 3109, 3111, 3114, 3115, 3115, 3143, 3152, 3182, 3202, 3224, 3471, 3479, 3486, 3584
Zero-point energy: 220.5 kcal/mol
Entropy at 298.15 K (vibrations below 60 cm^-1 counted as 60): 723.9 J/(mol K)
Rotational constants (GHz): 0.232, 0.199, 0.145

CO[C@]1(Cl)CS[C@@H]([Si](C)(C)C)N[C@]1(F)Sc1ncccc1NN, C13H22ClFN4OS2Si

45
C13H22ClFN4OS2Si
H -1.235 5.134 0.732
H -0.226 5.476 2.151
H -0.663 -1.793 -4.657
Cl 1.902 3.428 -0.527
S -0.906 1.066 1.807
H 0.501 5.504 0.530
H 1.372 -1.394 4.894
C -0.241 5.022 1.166
H -0.793 4.004 -1.207
F 1.691 1.451 1.522
H 2.165 0.223 -3.318
H 1.051 -0.009 3.049
C -0.106 -1.533 2.401
H 0.487 -2.620 -0.594
C -1.025 -0.705 1.726
C -0.767 2.993 -0.805
C -0.390 -2.903 2.439
N 1.645 -1.759 3.989
H -1.060 -2.878 -1.397
H -1.712 2.777 -0.307
C -0.005 -2.661 -1.567
C 0.546 1.448 0.753
C -1.532 -3.370 1.816
H -0.732 -0.034 -4.531
N -2.118 -1.165 1.117
H 0.426 -3.489 -2.133
C -0.882 -0.964 -3.982
N 0.756 0.464 -0.258
H -1.936 -1.023 -3.707
H -1.774 -4.423 1.834
H 0.284 -3.561 2.965
C -0.274 0.351 -1.282
Si 0.210 -1.050 -2.474
O 0.086 3.653 1.369
H 2.293 -1.487 -3.727
S -0.542 1.895 -2.214
C 0.342 2.898 0.244
H -3.271 -2.805 0.666
H -1.213 0.089 -0.790
C 1.999 -0.788 -2.943
H 1.665 0.644 -0.671
N 1.040 -1.015 2.958
C -2.369 -2.473 1.162
H 2.646 -1.666 3.896
H 2.665 -0.954 -2.094

Vibrational wavenumbers, cm⁻¹: 23, 28, 49, 64, 67, 87, 105, 106, 117, 118, 132, 150, 158, 158, 168, 178, 180, 183, 194, 208, 214, 235, 242, 251, 256, 294, 298, 301, 314, 334, 342, 379, 410, 419, 439, 457, 490, 500, 540, 551, 572, 576, 620, 626, 632, 662, 682, 688, 706, 712, 721, 752, 764, 768, 796, 811, 816, 817, 847, 867, 868, 887, 912, 934, 953, 975, 994, 1032, 1062, 1072, 1085, 1108, 1128, 1150, 1154, 1163, 1177, 1182, 1208, 1233, 1244, 1267, 1282, 1287, 1289, 1296, 1307, 1322, 1323, 1355, 1415, 1454, 1455, 1458, 1461, 1467, 1471, 1476, 1477, 1486, 1497, 1509, 1516, 1540, 1614, 1625, 1695, 3024, 3026, 3027, 3038, 3058, 3061, 3106, 3109, 3110, 3110, 3114, 3116, 3117, 3127, 3161, 3178, 3201, 3224, 3474, 3496, 3549, 3584
Zero-point energy: 220.2 kcal/mol
Entropy at 298.15 K (vibrations below 60 cm^-1 counted as 60): 728.7 J/(mol K)
Rotational constants (GHz): 0.243, 0.189, 0.136

CO[C@]1(Cl)CS[C@@H]([Si](C)(C)C)N[C@@]1(F)Sc1ncccc1NN, C13H22ClFN4OS2Si

45
C13H22ClFN4OS2Si
H 4.218 2.733 -2.352
H -5.598 -2.065 0.194
C -0.367 -0.105 1.091
S 1.639 2.314 1.410
H 0.530 1.776 -0.625
C 2.522 -0.123 -2.416
H 2.289 -1.112 -2.018
F -1.383 0.549 0.353
C 1.300 1.274 -0.026
H 3.938 -0.446 0.544
H -0.739 2.591 1.681
Si 2.891 1.103 -1.055
C -1.891 1.222 4.172
Cl 0.830 -0.174 3.531
H -4.944 -0.640 -0.294
H 3.390 -0.226 -3.070
H -1.981 -2.822 -4.053
H -2.857 0.867 4.515
H -1.942 2.300 4.013
H 5.152 0.255 -0.535
H -1.132 0.992 4.919
H 2.502 3.131 -2.422
C -2.872 -2.475 -2.134
H -3.308 -1.616 0.989
S -0.879 -1.841 1.319
C -1.264 -2.157 -0.388
O -1.634 0.529 2.959
N -0.243 -2.293 -1.234
C -0.356 0.645 2.444
H 0.161 2.588 3.214
C -1.807 -2.626 -3.004
C 4.252 0.471 0.044
H 1.679 0.202 -3.027
N 0.865 -0.045 0.420
H 0.906 -0.759 -0.301
C -0.508 -2.516 -2.522
N -3.626 -2.082 0.149
N -4.869 -1.649 -0.366
C 0.058 2.104 2.245
H 3.437 3.516 -0.978
H 4.509 1.197 0.815
C -2.612 -2.225 -0.784
C 3.298 2.777 -1.767
H 0.345 -2.609 -3.179
H -3.896 -2.527 -2.469

Vibrational wavenumbers, cm⁻¹: 15, 30, 31, 39, 55, 84, 101, 108, 109, 132, 137, 143, 151, 156, 160, 167, 170, 179, 188, 200, 209, 227, 249, 252, 274, 293, 299, 311, 322, 326, 354, 383, 412, 425, 450, 481, 493, 503, 523, 557, 572, 599, 614, 657, 664, 674, 686, 694, 706, 718, 748, 761, 766, 768, 786, 813, 818, 830, 850, 867, 874, 884, 912, 937, 966, 969, 987, 996, 1025, 1074, 1084, 1090, 1130, 1150, 1158, 1159, 1180, 1183, 1216, 1232, 1244, 1271, 1279, 1291, 1292, 1299, 1306, 1321, 1326, 1349, 1414, 1454, 1455, 1458, 1460, 1466, 1470, 1476, 1476, 1488, 1509, 1517, 1525, 1544, 1617, 1623, 1688, 2987, 3023, 3029, 3030, 3036, 3058, 3106, 3108, 3110, 3112, 3113, 3116, 3120, 3129, 3158, 3181, 3203, 3226, 3462, 3472, 3512, 3590
Zero-point energy: 220.1 kcal/mol
Entropy at 298.15 K (vibrations below 60 cm^-1 counted as 60): 731.7 J/(mol K)
Rotational constants (GHz): 0.247, 0.175, 0.120